Computed vibrations (gas phase, harmonic)

C[C@H]([C@H]1CC[C@@H]2CNCC[C@@H]2C1)[C@@]1(CF)CCCN1C(=O)O, C17H29FN2O2:

Vibrational wavenumbers, cm⁻¹: 34, 37, 59, 76, 94, 103, 126, 143, 166, 170, 183, 203, 216, 232, 254, 266, 268, 314, 320, 334, 350, 369, 376, 392, 416, 442, 472, 476, 498, 544, 548, 570, 579, 631, 656, 658, 675, 722, 763, 787, 791, 820, 850, 850, 878, 882, 892, 913, 925, 934, 941, 962, 984, 991, 1000, 1021, 1030, 1043, 1047, 1056, 1069, 1074, 1076, 1084, 1115, 1122, 1136, 1138, 1158, 1172, 1180, 1186, 1196, 1219, 1234, 1236, 1253, 1258, 1268, 1276, 1279, 1288, 1294, 1305, 1311, 1330, 1332, 1342, 1349, 1358, 1360, 1361, 1369, 1378, 1385, 1388, 1393, 1396, 1408, 1413, 1417, 1419, 1424, 1473, 1479, 1481, 1485, 1491, 1496, 1497, 1498, 1506, 1507, 1510, 1516, 1527, 1537, 1777, 2988, 2991, 2999, 3014, 3015, 3019, 3020, 3023, 3027, 3036, 3041, 3059, 3065, 3067, 3071, 3073, 3081, 3084, 3086, 3087, 3106, 3114, 3117, 3119, 3137, 3142, 3151, 3515, 3809
Zero-point energy: 287.2 kcal/mol
Entropy at 298.15 K (vibrations below 60 cm^-1 counted as 60): 611.6 J/(mol K)
Rotational constants (GHz): 0.516, 0.168, 0.165

COCN(C=O)CB(O)O, C4H10BNO4:

Vibrational wavenumbers, cm⁻¹: 39, 49, 78, 114, 168, 205, 241, 253, 308, 348, 366, 444, 462, 521, 574, 636, 712, 803, 819, 872, 921, 952, 1030, 1038, 1078, 1135, 1148, 1175, 1187, 1226, 1293, 1315, 1321, 1409, 1420, 1433, 1447, 1461, 1480, 1488, 1503, 1508, 1520, 1719, 3006, 3012, 3026, 3039, 3074, 3119, 3125, 3158, 3636, 3849
Zero-point energy: 101.9 kcal/mol
Entropy at 298.15 K (vibrations below 60 cm^-1 counted as 60): 432.0 J/(mol K)
Rotational constants (GHz): 1.492, 1.144, 0.846

O=C(O)COCCCl, C4H7ClO3:

Vibrational wavenumbers, cm⁻¹: 43, 51, 70, 157, 186, 275, 312, 387, 502, 520, 645, 664, 795, 808, 869, 992, 1060, 1068, 1114, 1152, 1210, 1219, 1279, 1310, 1315, 1328, 1423, 1442, 1476, 1503, 1526, 1838, 3015, 3016, 3084, 3105, 3110, 3172, 3774
Zero-point energy: 72.6 kcal/mol
Entropy at 298.15 K (vibrations below 60 cm^-1 counted as 60): 398.9 J/(mol K)
Rotational constants (GHz): 4.813, 0.613, 0.579

C[C@H](CO)[C@H]1N[C@H]2CCN(C[C@H](C(N)=O)c3ccccc3)[C@@H]12, C17H25N3O2:

Vibrational wavenumbers, cm⁻¹: 18, 29, 33, 41, 49, 62, 71, 99, 118, 162, 181, 195, 200, 227, 242, 254, 261, 266, 293, 329, 349, 366, 392, 411, 414, 467, 496, 517, 532, 563, 594, 620, 634, 645, 655, 667, 713, 732, 757, 776, 791, 825, 850, 857, 863, 896, 899, 908, 932, 938, 950, 973, 988, 992, 1005, 1009, 1016, 1019, 1037, 1051, 1074, 1085, 1089, 1093, 1098, 1110, 1122, 1147, 1171, 1174, 1181, 1195, 1198, 1202, 1209, 1223, 1232, 1249, 1264, 1286, 1290, 1303, 1311, 1316, 1329, 1335, 1336, 1355, 1364, 1377, 1384, 1391, 1396, 1401, 1414, 1418, 1424, 1476, 1477, 1482, 1488, 1505, 1508, 1519, 1527, 1531, 1629, 1631, 1652, 1758, 2958, 2967, 2997, 3006, 3027, 3048, 3055, 3063, 3067, 3074, 3087, 3098, 3105, 3114, 3119, 3119, 3167, 3179, 3188, 3196, 3207, 3530, 3602, 3640, 3741
Zero-point energy: 256.3 kcal/mol
Entropy at 298.15 K (vibrations below 60 cm^-1 counted as 60): 632.6 J/(mol K)
Rotational constants (GHz): 0.452, 0.169, 0.148

C=C(C)CC(=O)SCC1CC1, C9H14OS:

Vibrational wavenumbers, cm⁻¹: 19, 36, 52, 70, 93, 162, 182, 211, 235, 293, 339, 383, 418, 429, 460, 513, 602, 680, 730, 767, 784, 805, 843, 846, 877, 918, 941, 951, 992, 997, 1026, 1051, 1073, 1083, 1087, 1126, 1144, 1204, 1216, 1228, 1268, 1281, 1305, 1315, 1413, 1419, 1453, 1459, 1473, 1476, 1487, 1502, 1518, 1703, 1736, 3036, 3051, 3059, 3100, 3115, 3117, 3134, 3145, 3145, 3153, 3168, 3233, 3235, 3249
Zero-point energy: 132.4 kcal/mol
Entropy at 298.15 K (vibrations below 60 cm^-1 counted as 60): 471.1 J/(mol K)
Rotational constants (GHz): 1.525, 0.559, 0.504

CCO[C@H](O)c1nnon1, C4H7N3O3:

Vibrational wavenumbers, cm⁻¹: 45, 68, 87, 104, 199, 246, 265, 357, 371, 430, 466, 635, 665, 698, 771, 813, 825, 915, 944, 1041, 1052, 1074, 1100, 1141, 1158, 1190, 1286, 1308, 1337, 1364, 1409, 1433, 1445, 1475, 1494, 1510, 1536, 1616, 3016, 3054, 3070, 3079, 3135, 3142, 3792
Zero-point energy: 80.3 kcal/mol
Entropy at 298.15 K (vibrations below 60 cm^-1 counted as 60): 411.3 J/(mol K)
Rotational constants (GHz): 3.046, 0.722, 0.675